# Calculated bond lengths and angles (isolated molecules, atoms numbered as in the SMILES, hydrogens last)

## C=C[C@]12CCSC[C@H]1SCC[C@@H]2Cc1cccs1

bond	length (Å)
C1=C2	1.332
C2-C3	1.515
C3-C4	1.542
C4-C5	1.522
C5-S6	1.806
S6-C7	1.806
C7-C8	1.532
C8-S9	1.822
S9-C10	1.805
C10-C11	1.519
C11-C12	1.531
C12-C13	1.542
C13-C14	1.496
C14:C15	1.367
C15:C16	1.424
C16:C17	1.363
C17:S18	1.715
C8-C3	1.544
S18:C14	1.724
C12-C3	1.563

angle	value (degrees)
C1-C2-C3	129.2
C2-C3-C4	106.8
C2-C3-C8	112.3
C2-C3-C12	106.5
C4-C3-C8	110.6
C4-C3-C12	108.8
C8-C3-C12	111.5
C3-C4-C5	113.4
C4-C5-S6	111.8
C5-S6-C7	97.4
S6-C7-C8	114.5
C7-C8-S9	106.4
C7-C8-C3	113.6
S9-C8-C3	113.5

## CC(=O)C[P@H]CS

bond	length (Å)
C1-C2	1.507
C2=O3	1.214
C2-C4	1.503
C4-P5	1.865
P5-C6	1.843
C6-S7	1.811

angle	value (degrees)
C1-C2-O3	121.9
C1-C2-C4	116.9
O3-C2-C4	121.2
C2-C4-P5	111.9
C4-P5-C6	101.1
P5-C6-S7	110.0